**Enthalpies of isomers of C12H13FO6S (computed, isolated molecules, 298.15 K, machine-learned potential, ±1.3 kJ/mol)**

isomer	relative enthalpy (kJ/mol)
O=C(OCO)O[C@@H]1C[C@H](Oc2ccccc2)O[C@H](F)S1	3.4
O=C(OCO)O[C@@H]1C[C@@H](Oc2ccccc2)O[C@@H](F)S1	0.6
O=C(OCO)O[C@@H]1C[C@@H](Oc2ccccc2)O[C@H](F)S1	1.9
O=C(OCO)O[C@@H]1C[C@H](Oc2ccccc2)O[C@@H](F)S1	0.0